# Conformers, calculated (gas phase, atoms numbered as in the SMILES, hydrogens last, ±0.4 kJ/mol)

## N#C[C@@H](O)/C=C/B(O)O

| conformer | shape | energy above the lowest (kJ/mol) |
| --- | --- | --- |
| 1 | C2-C3-O4-H11 70°; C2-C3-C5-C6 -2°; C5-C6-B7-O8 -179°; C6-B7-O8-H14 0°; C6-B7-O9-H15 180° | 0.00 |
| 2 | C2-C3-O4-H11 66°; C2-C3-C5-C6 -2°; C5-C6-B7-O8 179°; C6-B7-O8-H14 -180°; C6-B7-O9-H15 -1° | 5.36 |
| 3 | C2-C3-O4-H11 62°; C2-C3-C5-C6 120°; C5-C6-B7-O8 179°; C6-B7-O8-H14 0°; C6-B7-O9-H15 180° | 7.68 |

## N#C[C@@H](O)/C=C\B(O)O

| conformer | shape | energy above the lowest (kJ/mol) |
| --- | --- | --- |
| 1 | C2-C3-O4-H11 71°; C2-C3-C5-C6 171°; C5-C6-B7-O8 -153°; C6-B7-O8-H14 -180°; C6-B7-O9-H15 5°; hydrogen bond O9-H···O4 1.88 Å | 0.00 |
| 2 | C2-C3-O4-H11 -165°; C2-C3-C5-C6 163°; C5-C6-B7-O8 -162°; C6-B7-O8-H14 3°; C6-B7-O9-H15 -180°; hydrogen bond O4-H···O9 2.06 Å | 4.28 |
| 3 | C2-C3-O4-H11 -63°; C2-C3-C5-C6 77°; C5-C6-B7-O8 140°; C6-B7-O8-H14 178°; C6-B7-O9-H15 -10° | 11.42 |
| 4 | C2-C3-O4-H11 -59°; C2-C3-C5-C6 85°; C5-C6-B7-O8 -179°; C6-B7-O8-H14 179°; C6-B7-O9-H15 -178° | 16.91 |
| 5 | C2-C3-O4-H11 58°; C2-C3-C5-C6 109°; C5-C6-B7-O8 178°; C6-B7-O8-H14 179°; C6-B7-O9-H15 -180° | 17.86 |